Calculated proton affinities (gas phase, 298.15 K, ±3 kJ/mol)

CNC(=O)c1cccc(OC(C)=O)c1

ion formed	atom	proton affinity (kJ/mol)
CNC(=[OH+])c1cccc(OC(C)=O)c1	O	918
CNC(=O)c1cccc(OC(C)=[OH+])c1	O	842

CNC(=O)c1cccc(S(C)(=O)=O)c1

ion formed	atom	proton affinity (kJ/mol)
CNC(=[OH+])c1cccc(S(C)(=O)=O)c1	O	884
CNC(=O)c1cccc(S(C)(=O)=[OH+])c1	O	828

CNC(=O)c1cccc([N+](=O)[O-])c1

ion formed	atom	proton affinity (kJ/mol)
CNC(=[OH+])c1cccc([N+](=O)[O-])c1	O	873

COC(=O)CNC(=O)c1cccc(C(=O)O)c1

ion formed	atom	proton affinity (kJ/mol)
COC(=O)CNC(=[OH+])c1cccc(C(=O)O)c1	O	907
COC(=O)CNC(=O)c1cccc(C(O)=[OH+])c1	O	849

COC(=O)CNC(=O)c1cccc(C(=O)OC)c1

ion formed	atom	proton affinity (kJ/mol)
COC(=O)CNC(=[OH+])c1cccc(C(=O)OC)c1	O	921
COC(=O)CNC(=O)c1cccc(C(=[OH+])OC)c1	O	849

COC(=O)CNC(=O)c1cccc(C(C)(C)C)c1

ion formed	atom	proton affinity (kJ/mol)
COC(=O)CNC(=[OH+])c1cccc(C(C)(C)C)c1	O	931

COC(=O)CNC(=O)c1cccc(C(C)=O)c1

ion formed	atom	proton affinity (kJ/mol)
COC(=O)CNC(=[OH+])c1cccc(C(C)=O)c1	O	918
COC(=O)CNC(=O)c1cccc(C(C)=[OH+])c1	O	862

COC(=O)CNC(=O)c1cccc(C(C)C)c1

ion formed	atom	proton affinity (kJ/mol)
COC(=O)CNC(=[OH+])c1cccc(C(C)C)c1	O	929

COC(=O)CNC(=O)c1cccc(C(F)(F)F)c1

ion formed	atom	proton affinity (kJ/mol)
COC(=O)CNC(=[OH+])c1cccc(C(F)(F)F)c1	O	900

COC(=O)CNC(=O)c1cccc(C(N)=O)c1

ion formed	atom	proton affinity (kJ/mol)
COC(=O)CNC(=[OH+])c1cccc(C(N)=O)c1	O	919
COC(=O)CNC(=O)c1cccc(C(N)=[OH+])c1	O	906

COC(=O)CNC(=O)c1cccc(Cl)c1

ion formed	atom	proton affinity (kJ/mol)
COC(=O)CNC(=[OH+])c1cccc(Cl)c1	O	901

COC(=O)CNC(=O)c1cccc(F)c1

ion formed	atom	proton affinity (kJ/mol)
COC(=O)CNC(=[OH+])c1cccc(F)c1	O	900